Computed forces (±0.00018 hartree/bohr), one bond to hydrogen stretched or pressed. Atoms in the order of the SMILES, hydrogens last

molecule	bond	relaxed length (bohr)	length (bohr)	force on H, away from its neighbour (hartree/bohr)	energy above the relaxed shape (hartree)
Cc1ccc(/C(O)=C\C(=O)CC(C)C)cc1	C11–H24	2.070	2.690	-0.0835	0.0352